Computed positions (bohr) and forces (hartree/bohr, ±0.00018), distorted molecules. Atoms in the order of the SMILES, hydrogens last

C=CO[C@H](C=O)/C=C/O

Energy above the relaxed shape: 0.0440 hartree

Positions:
C1 2.330 -1.836 4.306
C2 3.272 -1.732 1.828
O3 1.874 -0.620 -0.081
C4 -0.341 0.463 0.514
C5 -2.419 -1.570 1.036
O6 -4.164 -1.221 2.325
C7 -1.479 1.759 -1.891
C8 -0.428 1.761 -4.091
O9 -1.134 2.941 -6.255
H10 0.578 -1.029 4.872
H11 3.785 -2.795 5.512
H12 4.860 -2.558 1.269
H13 -0.261 1.738 2.129
H14 -2.058 -3.279 0.167
H15 -3.266 2.941 -1.617
H16 1.485 0.810 -4.331
H17 -2.810 3.935 -5.902

Forces:
C1 0.0712 -0.0193 -0.0544
C2 -0.1253 0.0440 0.0757
O3 0.0574 -0.0224 -0.0136
C4 -0.0648 0.0086 -0.0201
C5 0.0650 0.0373 -0.0069
O6 -0.0634 0.0138 0.0421
C7 -0.0389 0.0251 0.0642
C8 0.0676 -0.0177 -0.0426
O9 -0.0581 0.0305 0.0141
H10 -0.0047 0.0007 0.0088
H11 -0.0278 0.0127 -0.0011
H12 0.0645 -0.0292 -0.0264
H13 0.0011 0.0046 -0.0010
H14 0.0091 -0.0463 -0.0287
H15 0.0246 -0.0218 0.0013
H16 -0.0300 0.0114 -0.0003
H17 0.0526 -0.0319 -0.0110

Bond to hydrogen, length, relaxed length, force on H away from its neighbour:
C1–H10 2.010 2.036 0.0069
C1–H11 2.119 2.038 -0.0255
C2–H12 1.875 2.040 0.0754
C4–H13 2.059 2.067 0.0021
C5–H14 1.951 2.086 0.0550
C7–H15 2.160 2.047 -0.0321
C8–H16 2.150 2.037 -0.0317
O9–H17 1.980 1.815 -0.0625

O=C(O)C/C(CC(F)F)=N/O

Energy above the relaxed shape: 0.1102 hartree

Positions:
O1 0.216 -3.441 3.359
C2 -1.311 -1.741 3.635
O3 -2.424 -1.453 5.837
C4 -2.072 0.100 2.045
C5 -0.711 -0.309 -0.797
C6 2.175 0.182 -1.044
C7 2.514 2.546 -2.268
F8 4.966 2.800 -2.434
F9 1.842 4.606 -0.452
N10 -2.501 -0.992 -2.523
O11 -1.045 -1.117 -4.850
H12 -1.625 -2.649 6.975
H13 -1.737 1.979 2.422
H14 -4.025 0.055 1.599
H15 2.751 -0.240 0.873
H16 2.610 -1.405 -2.475
H17 1.710 2.834 -3.812
H18 -2.199 -1.781 -5.878

Forces:
O1 -0.0030 0.0099 -0.0140
C2 0.0488 -0.0801 0.0743
O3 -0.0122 -0.0013 0.0393
C4 0.0035 0.0337 -0.1699
C5 -0.0874 -0.0079 0.0211
C6 -0.0889 -0.0959 -0.0151
C7 0.0770 0.0366 0.1792
F8 0.0467 0.0177 -0.0213
F9 -0.0028 -0.0343 -0.0356
N10 0.0976 0.0280 0.0379
O11 0.0387 0.0295 0.0553
H12 -0.0055 0.0011 -0.0024
H13 0.0153 0.0392 0.0250
H14 -0.0218 -0.0074 0.0012
H15 0.0212 0.0116 -0.0049
H16 0.0086 0.0248 0.0247
H17 -0.0777 0.0298 -0.1346
H18 -0.0582 -0.0350 -0.0602

Bond to hydrogen, length, relaxed length, force on H away from its neighbour:
O3–H12 1.834 1.825 -0.0046
C4–H13 1.946 2.062 0.0453
C4–H14 2.004 2.058 0.0211
C6–H15 2.046 2.054 -0.0010
C6–H16 2.181 2.056 -0.0325
C7–H17 1.764 2.054 0.1581
O11–H18 1.682 1.815 0.0905